Computed enthalpies of isomers (isolated molecules, 298.15 K)

**C9H10BNO2 (±0.2 kcal/mol)**

isomer: ΔH relative to the lowest isomer listed (kcal/mol)
- OB(O)/C=C/C=N/c1ccccc1: 0.0
- OB(O)/C=C\C=N\c1ccccc1: 1.4
- OB(O)/C=C/C=N\c1ccccc1: 2.7
- OB(O)/C=C\C=N/c1ccccc1: 4.8

**C10H17OP (±0.5 kcal/mol)**

- CC(=O)[C@@H]1CCC=C[C@H]1P(C)C: 0.0
- CC(=O)CC1=CCC[C@@H]1P(C)C: 1.3
- CP(C)CC(=O)/C=C/C1CCC1: 22.7
- CC(=O)C/C=C(/C1CC1)P(C)C: 26.1
- C=C[C@@H](O/C=C/C(=C)C)P(C)C: 38.7

**C4H5F3O (±0.18 kcal/mol)**

- O/C=C/CC(F)(F)F: 0.0
- O/C=C\CC(F)(F)F: 0.1

**C10H16O2 (±0.2 kcal/mol)**

- C=C[C@@H](C=O)O/C=C/C(C)(C)C: 0.0
- C=C[C@@H](C=O)O/C=C\C(C)(C)C: 3.0

**C10H14N4O (±0.2 kcal/mol)**

- CO[C@@H]1CC[C@@H](/N=N/c2cccnc2)N1: 0.0
- CO[C@@H]1CC[C@H](/N=N/c2cccnc2)N1: 0.7

**C7H11F2NO3S (±0.6 kcal/mol)**

- NS(=O)(=O)[C@@]12C[C@H](C(F)F)CC[C@@H]1O2: 0.0
- O=C(CO)[C@@H]1CCS[C@@]1(NO)C(F)F: 19.7

**C10H12N2O4 (±0.7 kcal/mol)**

- CC(=O)NCOC(=O)OCc1ccncc1: 0.0
- O=C(NC[N+](=O)[O-])OCCc1ccccc1: 59.9
- O=C(NCCc1ccccc1)OC[N+](=O)[O-]: 60.3
- N=C(Cc1ccc([N+](=O)[O-])cc1)OCCO: 82.3
- COc1ccc(CC(=N)OC[N+](=O)[O-])cc1: 90.1
- COCC(=N)OCc1ccc([N+](=O)[O-])cc1: 95.0

**C12H21NO (±0.2 kcal/mol)**

- CC(=O)N[C@@H]1CCC[C@@H]2CCCC[C@H]21: 0.0
- CC(=O)N[C@@H]1CCC[C@H]2CCCC[C@@H]21: 1.2
- CC(=O)N[C@@H]1CCC[C@H]2CCCC[C@H]21: 2.6
- CC(=O)N[C@@H]1CCC[C@@H]2CCCC[C@@H]21: 2.8